# Isomers of C5H11ClO2 (calculated, gas phase, 298.15 K, ±0.016 eV)

isomer,relative enthalpy (eV)
COC[C@H](Cl)CCO,0.674
OCCC(Cl)CCO,0.253
CC[C@H](O)[C@H](O)CCl,0.000